**Heats of reaction (computed, gas phase, 298.15 K, ±3 kJ/mol)**

reaction	type	heat of reaction (kJ/mol)	ΔG (kJ/mol)
Cc1cnc(F)nn1 + ClCl → Fc1ncc(CCl)nn1 + Cl	chlorination of a saturated carbon	-104	-100
Cc1cnc(F)nn1 + O[N+](=O)[O-] → Cc1nnc(F)nc1[N+](=O)[O-] + O	nitration of the aromatic ring with nitric acid	-93	-85